# Electron affinities of radicals, computed (gas phase, 298.15 K, ±0.018 eV)

{"radical": "C=N[CH]C(=O)O", "anion": "C=N[CH-]C(=O)O", "electron_affinity_ev": 2.097}
{"radical": "C=NCC([O])=O", "anion": "C=NCC(=O)[O-]", "electron_affinity_ev": 3.611}